# Geometry (calculated, gas phase, Å, at the energy minimum)

## C[C@@H]1CCN[C@H]2CCCC[C@@]12C(N)=O, C11H20N2O

Rotational constants (GHz): 0.858, 0.786, 0.564

34
C[C@@H]1CCN[C@H]2CCCC[C@@]12C(N)=O C11H20N2O
C -2.15 1.00 1.33
C -1.64 0.12 0.18
C -1.88 -1.36 0.48
C -0.91 -1.87 1.54
N 0.49 -1.64 1.19
C 0.78 -0.24 0.91
C 2.26 -0.10 0.53
C 2.56 -0.66 -0.86
C 1.66 -0.03 -1.91
C 0.20 -0.22 -1.54
C -0.14 0.38 -0.17
C 0.06 1.90 -0.18
N -0.48 2.56 -1.25
O 0.63 2.51 0.70
H -3.18 0.74 1.56
H -2.11 2.06 1.08
H -1.56 0.86 2.23
H -2.23 0.38 -0.71
H -1.76 -1.95 -0.42
H -2.91 -1.49 0.82
H -1.05 -2.94 1.70
H -1.09 -1.37 2.50
H 0.73 -2.21 0.39
H 0.63 0.31 1.84
H 2.85 -0.61 1.29
H 2.52 0.95 0.55
H 3.61 -0.49 -1.10
H 2.42 -1.75 -0.87
H 1.86 -0.46 -2.89
H 1.89 1.04 -1.98
H -0.02 -1.29 -1.52
H -0.45 0.19 -2.32
H -1.09 2.11 -1.89
H -0.50 3.57 -1.20

## C[C@@H]1CCN[C@H]2CCCC[C@]12C(N)=O, C11H20N2O

Rotational constants (GHz): 0.907, 0.669, 0.636

34
C[C@@H]1CCN[C@H]2CCCC[C@]12C(N)=O C11H20N2O
C 0.44 -1.69 1.98
C 0.12 -0.22 1.72
C -1.35 0.09 2.04
C -2.30 -0.48 1.00
N -1.96 0.06 -0.31
C -0.61 -0.32 -0.71
C -0.33 0.06 -2.16
C 1.06 -0.37 -2.59
C 2.12 0.17 -1.63
C 1.82 -0.25 -0.20
C 0.44 0.24 0.27
C 0.52 1.79 0.33
N -0.57 2.48 -0.08
O 1.52 2.34 0.75
H 1.51 -1.88 1.94
H -0.05 -2.37 1.28
H 0.09 -1.96 2.98
H 0.75 0.38 2.38
H -1.60 -0.32 3.02
H -1.50 1.17 2.10
H -2.25 -1.58 1.01
H -3.33 -0.20 1.24
H -2.61 -0.29 -1.01
H -0.50 -1.42 -0.65
H -0.44 1.14 -2.27
H -1.09 -0.41 -2.80
H 1.12 -1.47 -2.59
H 1.26 -0.04 -3.61
H 2.15 1.26 -1.69
H 3.11 -0.18 -1.92
H 2.58 0.13 0.49
H 1.84 -1.34 -0.14
H -0.55 3.48 0.07
H -1.43 1.98 -0.26

## C[C@@H]1CCN[C@@H]2NCCC[C@H](C(F)F)[C@@H]21, C11H20F2N2

Rotational constants (GHz): 0.755, 0.603, 0.455

35
C[C@@H]1CCN[C@@H]2NCCC[C@H](C(F)F)[C@@H]21 C11H20F2N2
C -2.81 -1.07 -0.41
C -1.80 -0.02 -0.84
C -1.16 -0.35 -2.19
C -0.19 0.74 -2.60
N 0.80 0.94 -1.54
C 0.18 1.41 -0.31
N 1.23 1.95 0.54
C 2.27 1.03 0.96
C 1.98 0.20 2.21
C 0.57 -0.38 2.31
C -0.11 -0.86 1.01
C 0.78 -1.78 0.19
F 1.57 -2.52 1.02
F 0.02 -2.68 -0.49
C -0.76 0.33 0.26
H -3.63 -1.12 -1.13
H -3.24 -0.83 0.56
H -2.36 -2.06 -0.35
H -2.35 0.92 -0.99
H -1.94 -0.44 -2.94
H -0.64 -1.30 -2.14
H -0.75 1.67 -2.80
H 0.34 0.46 -3.51
H 1.47 1.65 -1.82
H -0.48 2.27 -0.52
H 0.83 2.45 1.32
H 3.19 1.61 1.14
H 2.49 0.38 0.12
H 2.72 -0.61 2.26
H 2.15 0.81 3.10
H -0.10 0.37 2.74
H 0.59 -1.21 3.01
H -0.93 -1.50 1.33
H 1.42 -1.28 -0.53
H -1.34 0.83 1.04

## C[C@@H]1CCN[C@H]2NCCC[C@@H](C(F)F)[C@@H]21, C11H20F2N2

Rotational constants (GHz): 0.674, 0.617, 0.385

35
C[C@@H]1CCN[C@H]2NCCC[C@@H](C(F)F)[C@@H]21 C11H20F2N2
C 1.61 -1.89 0.52
C 1.00 -1.31 -0.76
C 2.08 -0.76 -1.70
C 2.69 0.51 -1.16
N 1.62 1.49 -0.93
C 0.63 1.04 0.03
N -0.29 2.15 0.26
C -1.00 2.06 1.53
C -2.38 1.44 1.35
C -2.42 0.40 0.24
C -1.29 -0.65 0.29
C -1.90 -1.96 -0.18
F -1.13 -3.05 0.10
F -2.08 -1.94 -1.53
C -0.06 -0.21 -0.53
H 2.29 -2.70 0.26
H 0.85 -2.29 1.18
H 2.19 -1.15 1.07
H 0.51 -2.14 -1.28
H 1.63 -0.55 -2.67
H 2.86 -1.51 -1.84
H 3.38 0.94 -1.88
H 3.25 0.30 -0.24
H 2.04 2.35 -0.58
H 1.10 0.76 0.99
H 0.24 3.01 0.22
H -1.10 3.06 1.95
H -0.42 1.47 2.26
H -2.70 0.99 2.29
H -3.11 2.22 1.11
H -2.37 0.90 -0.73
H -3.39 -0.10 0.28
H -1.01 -0.83 1.34
H -2.87 -2.14 0.28
H -0.44 0.08 -1.52